Enthalpies of isomers, calculated (isolated molecules, 298.15 K, ±1.3 kJ/mol):

C10H10N8O4S

isomer	ΔH relative to the lowest isomer listed (kJ/mol)
O=S(=O)(CC(/C=N\OCO)=N/c1ncncn1)c1cnncn1	16.9
O=S(=O)(CC(/C=N\OCO)=N\c1ncncn1)c1cnncn1	19.1
O=S(=O)(CC(/C=N/OCO)=N/c1ncncn1)c1cnncn1	10.0
O=S(=O)(CC(/C=N/OCO)=N\c1ncncn1)c1cnncn1	0.0

C9H7F3N2O3

isomer	ΔH relative to the lowest isomer listed (kJ/mol)
O/N=C/c1cccc(/C(=N\O)OC(F)(F)F)c1	4.3
O/N=C\c1cccc(/C(=N/O)OC(F)(F)F)c1	9.8
O/N=C(\OC(F)(F)F)c1cccc(/C=N/O)c1	0.0
O/N=C\c1cccc(/C(=N\O)OC(F)(F)F)c1	13.7

C12H14N4O5S

isomer	ΔH relative to the lowest isomer listed (kJ/mol)
COC(=O)[C@H]1CC[C@](C#N)(NS(=O)(=O)c2cc(O)ncn2)C1	3.8
COC(=O)[C@H]1CC[C@@](C#N)(NS(=O)(=O)c2cc(O)ncn2)C1	0.0

C12H20N4OS

isomer	ΔH relative to the lowest isomer listed (kJ/mol)
CN(C)/C(=N/c1cocn1)N1CCC[C@H](S)CC1	11.4
CN(C)/C(=N\c1cocn1)N1CCC[C@H](S)CC1	0.0